**Conformers (computed, gas phase, atoms numbered as in the SMILES, hydrogens last, from a machine-learned potential, ±0.1 kcal/mol)**

C#Cc1nnnc2ccc(Cc3ccncc3)cc12:

conformer	shape	ΔE (kcal/mol)
1	C9-C10-C11-C12 -180°; C10-C11-C12-C13 88°	0.00
2	C9-C10-C11-C12 179°; C10-C11-C12-C13 -85°	0.01
3	C9-C10-C11-C12 -57°; C10-C11-C12-C13 121°	0.24
4	C9-C10-C11-C12 57°; C10-C11-C12-C13 63°	0.25
5	C9-C10-C11-C12 66°; C10-C11-C12-C13 65°	0.29

C#Cc1nnnc2onc(/C=N/O)c12:

conformer	shape	ΔE (kcal/mol)
1	N9-C10-C11-N12 -180°; C11-N12-O13-H17 180°	0.00
2	N9-C10-C11-N12 0°; C11-N12-O13-H17 -180°	1.75